Distorted molecules: calculated positions (Å) and forces (eV/Å, ±0.009); atoms in the order of the SMILES, hydrogens last

**CC#C/C=C/C=C/c1ccco1**

Energy above the relaxed shape: 1.413 eV

atom x y z Fx Fy Fz
C1 2.235 -4.725 -2.719 2.597 -3.984 -0.876
C2 1.544 -3.608 -2.308 1.804 -2.765 -1.239
C3 0.929 -2.703 -1.946 -5.364 8.416 3.017
C4 0.123 -1.416 -1.519 2.519 -3.132 0.095
C5 0.396 -0.752 -0.358 2.201 -2.955 -0.850
C6 -0.308 0.386 -0.014 -0.440 1.828 2.559
C7 -0.076 1.026 1.183 -1.882 1.738 -1.962
C8 -0.808 2.286 1.574 0.657 -3.266 -0.819
C9 -0.628 2.978 2.704 -1.969 3.048 -0.146
C10 -1.684 4.065 2.548 1.682 0.086 2.050
C11 -2.303 3.863 1.383 0.159 -0.888 1.202
O12 -1.890 2.718 0.819 1.897 -0.872 -0.405
H13 1.818 -5.680 -2.320 0.021 0.732 -0.138
H14 3.299 -4.752 -2.362 -0.829 0.282 -0.288
H15 2.287 -4.899 -3.813 -0.153 0.459 0.511
H16 -0.672 -1.134 -2.177 -0.216 0.197 -0.210
H17 1.245 -1.146 0.314 -1.476 0.735 -1.115
H18 -1.095 0.704 -0.666 -0.294 0.325 -0.191
H19 0.726 0.718 1.809 0.356 -0.170 0.500
H20 0.143 2.917 3.467 -0.386 -0.183 -0.362
H21 -1.910 4.854 3.283 0.252 -0.502 -0.658
H22 -3.160 4.265 0.959 -1.136 0.872 -0.672

**O=N[C@H](CCCO)c1ccc(F)cc1**

Energy above the relaxed shape: 2.858 eV

atom x y z Fx Fy Fz
O1 -0.910 -0.709 3.372 0.043 -0.038 -0.027
N2 -0.744 0.193 2.589 -0.046 0.037 0.016
C3 -0.136 -0.254 1.293 -0.029 0.540 0.212
C4 1.285 0.318 1.297 -0.004 0.051 -0.060
C5 2.084 0.032 0.028 -0.003 -0.004 0.026
C6 2.567 -1.395 -0.111 -0.010 -0.011 -0.038
O7 1.449 -2.251 -0.339 -0.005 0.036 0.020
C8 -0.989 0.282 0.177 0.994 -6.869 -1.003
C9 -1.445 1.429 -0.105 4.911 9.048 11.072
C10 -2.131 2.121 -0.907 -4.128 1.244 -5.942
C11 -2.548 1.244 -1.891 -0.935 0.355 -1.317
F12 -3.305 1.714 -2.898 -0.084 -0.145 -0.190
C13 -2.213 -0.096 -1.877 -0.017 -0.197 -0.094
C14 -1.432 -0.572 -0.830 0.187 -1.692 -0.355
H15 -0.118 -1.341 1.281 -0.073 0.030 -0.111
H16 1.210 1.398 1.439 -0.029 0.003 -0.007
H17 1.817 -0.080 2.165 -0.022 -0.014 0.007
H18 2.968 0.671 0.030 -0.006 0.005 -0.001
H19 1.500 0.299 -0.854 0.004 -0.001 -0.005
H20 3.097 -1.698 0.796 0.010 -0.003 0.018
H21 3.264 -1.459 -0.951 0.001 -0.005 0.000
H22 1.771 -3.149 -0.424 0.007 -0.024 -0.006
H23 -1.021 2.302 0.912 -1.025 -2.197 -2.561
H24 -2.421 3.160 -0.955 0.316 -0.080 0.455
H25 -2.559 -0.745 -2.668 0.016 0.047 0.044
H26 -1.144 -1.614 -0.803 -0.074 -0.118 -0.149